Geometry of C=CCCCC[Si](C)(C)C, C9H20Si, calculated (gas phase, Å, at the energy minimum)

Rotational constants (GHz): 2.619, 0.337, 0.337

30
C9H20Si
C -2.2108 -0.0606 2.3754
H 2.2699 -1.9638 -1.1945
H -2.5477 0.1825 3.3843
H 3.1812 -2.5898 -4.7252
H 1.0589 2.2555 2.3476
C 1.3630 -2.0217 -1.8009
H -3.0968 -0.2149 1.7571
C -0.6259 0.8688 -0.0749
C 2.9757 -2.3871 -3.6842
H 0.1267 1.7750 3.7637
C 0.5660 -0.7263 -1.6617
C 1.7287 -2.3172 -3.2207
H -0.4211 -1.2701 0.1628
H -0.3334 -0.7826 -2.2819
H 3.8248 -2.2433 -3.0286
C -2.0779 2.9104 1.6531
H 1.0706 -0.3857 0.3925
H 1.1595 0.1045 -2.0521
H -1.4629 3.7151 1.2469
H -2.3929 3.2057 2.6550
H -0.0373 1.7011 -0.4766
H -2.9717 2.8312 1.0325
H 0.9588 0.5555 2.8039
C 0.1664 -0.4309 -0.2222
H -1.6713 -1.0075 2.4267
H -1.5294 0.8170 -0.6926
H 0.7637 -2.8455 -1.4011
Si -1.1311 1.2989 1.6796
H 0.9021 -2.4616 -3.9096
C 0.3942 1.4871 2.7457